Enthalpies of isomers (computed, isolated molecules, 298.15 K)

C9H15NO2 (±2 kJ/mol)

isomer	enthalpy above the lowest of these (kJ/mol)
CC(C)(C)[C@@H](CCC#N)C(=O)O	0
COC(=O)C[C@@H](C#N)C(C)(C)C	40
NC(=O)C[C@@H](CC=O)C1CCC1	93
NC(=O)[C@@H](CC=O)CC1CCC1	98
C=CCCN(C=O)CCC(C)=O	110
C=C(C)CC(=N)OCCC(C)=O	129
CC(=O)CN(C=O)CC1CCC1	133
CC(=O)CCN(C=O)CC1CC1	136
NC[C@@H](CCCO)c1ccco1	149
CC(=O)CC(=N)OCC1CCC1	167
COC[C@@H](CN)Cc1ccco1	186
O=CN(CC1CCC1)C[C@@H]1CO1	254

C4H4N2O2 (±0.8 kJ/mol)

isomer	enthalpy above the lowest of these (kJ/mol)
O/N=C\c1cnco1	0
O/N=C/c1cnco1	6

C7H12NOP (±0.8 kJ/mol)

isomer	enthalpy above the lowest of these (kJ/mol)
CC(=O)/N=C/C=C/P(C)C	0
CC(=O)/N=C\C=C\P(C)C	7
CC(=O)/N=C/C=C\P(C)C	8
CC(=O)/N=C\C=C/P(C)C	15

C10H13NO2 (±2 kJ/mol)

isomer	enthalpy above the lowest of these (kJ/mol)
CC[C@@H](O)NC(=O)c1ccccc1	0
CCc1cccc(C(=O)NCO)c1	10
COCc1ccc(NC(C)=O)cc1	73
CC(=O)c1cccc(NCCO)c1	84
Nc1ccc([C@@H](C=O)CCO)cc1	92
N=C(CO)OCCc1ccccc1	108
COc1ccc(C[C@@H](N)C=O)cc1	139
COC/C=N/COc1ccccc1	219

C3H5NO2 (±0.7 kJ/mol)

isomer	enthalpy above the lowest of these (kJ/mol)
C/C=C\ON=O	0
C/C=C/ON=O	2

C13H12O3 (±1.1 kJ/mol)

isomer	enthalpy above the lowest of these (kJ/mol)
CC#C[C@@H]1C(=O)OC[C@H]1Oc1ccccc1	0
CC#C[C@@H]1C(=O)OC[C@@H]1Oc1ccccc1	8

C16H19N5O (±1.3 kJ/mol)

isomer	enthalpy above the lowest of these (kJ/mol)
O=C(C[C@@H]1CC[C@@H]2NCC[C@@H]2C1)c1cc2ncnnc2cn1	0
O=C(C[C@@H]1CC[C@H]2NCC[C@@H]2C1)c1cc2ncnnc2cn1	2
O=C(C[C@@H]1CC[C@H]2NCC[C@H]2C1)c1cc2ncnnc2cn1	3
O=C(C[C@@H]1CC[C@@H]2NCC[C@H]2C1)c1cc2ncnnc2cn1	7

C12H10F4N2S (±3 kJ/mol)

isomer	enthalpy above the lowest of these (kJ/mol)
Cc1cccc(N(C)c2nc(C(F)(F)F)cs2)c1F	0
C[C@@H](c1ccn[nH]1)c1ccc(S)c(F)c1C(F)(F)F	42